Calculated enthalpies of isomers (gas phase, 298.15 K):

C13H8FN5O5 (±0.3 kcal/mol)

| isomer | ΔH relative to the lowest isomer listed (kcal/mol) |
| --- | --- |
| CC(=O)c1c([N+](=O)[O-])cnnc1/C(=N\c1ccccc1F)[N+](=O)[O-] | 0.6 |
| CC(=O)c1c([N+](=O)[O-])cnnc1/C(=N/c1ccccc1F)[N+](=O)[O-] | 0.0 |

C14H12O (±0.2 kcal/mol)

| isomer | ΔH relative to the lowest isomer listed (kcal/mol) |
| --- | --- |
| C(/C=C\c1ccco1)=C/c1ccccc1 | 4.4 |
| C(=C/c1ccccc1)/C=C/c1ccco1 | 2.4 |
| C(=C/c1ccco1)/C=C/c1ccccc1 | 1.5 |
| C(/C=C/c1ccco1)=C\c1ccccc1 | 0.0 |

C17H22N4O3 (±0.3 kcal/mol)

| isomer | ΔH relative to the lowest isomer listed (kcal/mol) |
| --- | --- |
| O=C(C/N=N\[C@@H]1C[C@@H]2CCCC[C@@H]21)Nc1cccc(C(=O)CO)n1 | 9.2 |
| O=C(C/N=N/[C@@H]1C[C@H]2CCCC[C@@H]21)Nc1cccc(C(=O)CO)n1 | 5.0 |
| O=C(C/N=N/[C@@H]1C[C@@H]2CCCC[C@H]21)Nc1cccc(C(=O)CO)n1 | 3.4 |
| O=C(C/N=N/[C@@H]1C[C@H]2CCCC[C@H]21)Nc1cccc(C(=O)CO)n1 | 0.0 |

C11H19NO2 (±0.2 kcal/mol)

| isomer | ΔH relative to the lowest isomer listed (kcal/mol) |
| --- | --- |
| CC(=O)NC/C=C/C(=O)CC(C)(C)C | 0.2 |
| CC(=O)NC/C=C\C(=O)CC(C)(C)C | 0.0 |

C3H4N4O (±0.18 kcal/mol)

| isomer | ΔH relative to the lowest isomer listed (kcal/mol) |
| --- | --- |
| O/N=C/c1nc[nH]n1 | 0.4 |
| O/N=C\c1nc[nH]n1 | 0.0 |

C15H25N5O2SSi (±0.3 kcal/mol)

| isomer | ΔH relative to the lowest isomer listed (kcal/mol) |
| --- | --- |
| C[Si](C)(C)Nc1nnsc1OCC(=O)[C@@H]1C[C@@]23CCNC[C@H]2[C@H]3N1 | 30.0 |
| C[Si](C)(C)Nc1nnsc1OCC(=O)[C@@H]1C[C@]23CCNC[C@@H]2[C@@H]3N1 | 28.1 |
| C[Si](C)(C)Nc1nnsc1OCC(=O)[C@@H]1C[C@@]23CCNC[C@@H]2[C@H]3N1 | 0.0 |

C9H14FNO (±0.5 kcal/mol)

| isomer | ΔH relative to the lowest isomer listed (kcal/mol) |
| --- | --- |
| C=C[C@@H]1CCC[C@](F)(/C=N/O)C1 | 27.6 |
| C=C[C@@H](CF)N/C=C\CC(C)=O | 16.8 |
| F[C@@H]1CO[C@@H]2[C@@H]3CCN[C@@H]3[C@@H]2C1 | 15.5 |
| CNCC(C)(C)c1occc1F | 11.9 |
| C=C[C@@H](F)C[C@@H](C=C)NC(C)=O | 1.7 |
| C=C[C@@H](CF)C[C@@H](C=C)C(N)=O | 0.4 |
| O=C(C[C@@]1(F)CCCN1)C1CC1 | 0.0 |

C12H10N2O3 (±0.7 kcal/mol)

| isomer | ΔH relative to the lowest isomer listed (kcal/mol) |
| --- | --- |
| O=[N+]([O-])c1ccc(-c2ccc([C@@H]3CO3)[nH]2)cc1 | 100.9 |
| COC(=O)[C@@H]1C(=O)N[C@H]1c1ccc(C#N)cc1 | 20.2 |
| N#CC[C@@H]1C(=O)NC(=O)[C@H]1Oc1ccccc1 | 7.9 |
| N#Cc1ccc(C(=O)CCC(=O)C(N)=O)cc1 | 6.2 |
| CC(=O)NC(=O)CC(=O)c1ccc(C#N)cc1 | 0.0 |